Relaxed molecules, calculated positions (Å). Atoms in the order of the SMILES, hydrogens last

CS[C@H]1CC[C@H](C(N)=O)CC1

atom x y z
C1 -1.152 -3.784 0.766
S2 -1.074 -2.884 -0.791
C3 -0.787 -1.202 -0.180
C4 0.572 -1.032 0.488
C5 0.784 0.410 0.937
C6 0.646 1.382 -0.235
C7 0.768 2.807 0.269
N8 1.786 3.537 -0.259
O9 0.004 3.267 1.096
C10 -0.710 1.198 -0.918
C11 -0.923 -0.246 -1.360
H12 -1.880 -3.324 1.434
H13 -0.182 -3.837 1.254
H14 -1.481 -4.793 0.531
H15 -1.578 -0.982 0.545
H16 0.662 -1.701 1.345
H17 1.346 -1.323 -0.229
H18 1.767 0.517 1.400
H19 0.044 0.684 1.691
H20 1.440 1.177 -0.961
H21 1.901 4.487 0.044
H22 2.413 3.155 -0.940
H23 -1.487 1.493 -0.209
H24 -0.791 1.867 -1.778
H25 -1.906 -0.359 -1.818
H26 -0.181 -0.516 -2.118

CP(C)N(F)C(=O)O

atom x y z
C1 -0.652 -0.851 -1.804
P2 -0.680 0.376 -0.457
C3 -1.447 -0.628 0.865
N4 0.994 0.280 -0.009
F5 1.449 -1.012 0.298
C6 1.679 1.190 0.782
O7 2.600 0.935 1.504
O8 1.181 2.425 0.575
H9 -0.235 -1.804 -1.484
H10 -1.678 -1.001 -2.140
H11 -0.072 -0.459 -2.637
H12 -0.958 -1.592 0.983
H13 -1.415 -0.082 1.805
H14 -2.493 -0.786 0.602
H15 1.727 3.008 1.116

CN(Cc1ccco1)C(=O)CC(=O)O

atom x y z
C1 -0.480 -2.125 -0.932
N2 0.086 -0.785 -0.966
C3 -0.873 0.309 -1.002
C4 -1.586 0.495 0.290
C5 -2.872 0.311 0.681
C6 -2.922 0.653 2.072
C7 -1.662 1.011 2.414
O8 -0.830 0.923 1.340
C9 1.398 -0.626 -0.682
O10 2.128 -1.602 -0.494
C11 1.936 0.790 -0.620
C12 3.426 0.984 -0.333
O13 3.877 2.098 -0.309
O14 4.164 -0.094 -0.114
H15 -0.941 -2.327 0.036
H16 0.310 -2.844 -1.108
H17 -1.239 -2.205 -1.708
H18 -1.612 0.090 -1.772
H19 -0.368 1.227 -1.290
H20 -3.681 -0.023 0.057
H21 -3.776 0.632 2.723
H22 -1.209 1.337 3.332
H23 1.744 1.306 -1.561
H24 1.405 1.348 0.151
H25 3.575 -0.881 -0.204

COC[C@@H]1C=N1

atom x y z
C1 0.079 1.755 0.728
O2 1.047 1.144 -0.104
C3 0.524 0.050 -0.819
C4 0.203 -1.126 0.059
C5 -0.818 -2.093 -0.287
N6 -1.253 -1.284 0.566
H7 -0.780 2.090 0.140
H8 0.557 2.615 1.188
H9 -0.277 1.076 1.504
H10 1.294 -0.225 -1.542
H11 -0.381 0.341 -1.369
H12 0.967 -1.393 0.781
H13 -1.163 -2.948 -0.847

C=CC/C=C/C(=O)OCc1ccco1

atom x y z
C1 -2.550 -3.835 1.741
C2 -2.471 -3.012 0.696
C3 -3.173 -1.694 0.610
C4 -2.259 -0.507 0.536
C5 -0.940 -0.539 0.731
C6 -0.148 0.704 0.641
O7 -0.579 1.802 0.380
O8 1.151 0.455 0.902
C9 2.018 1.603 0.803
C10 2.415 1.877 -0.595
C11 1.908 2.675 -1.567
C12 2.724 2.468 -2.724
C13 3.661 1.558 -2.362
O14 3.493 1.183 -1.068
H15 -3.145 -3.582 2.608
H16 -2.026 -4.779 1.754
H17 -1.860 -3.289 -0.156
H18 -3.837 -1.569 1.469
H19 -3.819 -1.676 -0.273
H20 -2.711 0.453 0.315
H21 -0.408 -1.449 0.966
H22 1.513 2.468 1.225
H23 2.888 1.342 1.399
H24 1.047 3.312 -1.465
H25 2.629 2.932 -3.689
H26 4.482 1.099 -2.880

O=[N+]([O-])c1ccc([C@@H](CO)CF)cc1

atom x y z
O1 0.017 3.432 -3.418
N2 0.883 2.760 -2.877
O3 2.080 2.845 -3.111
C4 0.454 1.778 -1.874
C5 -0.896 1.662 -1.588
C6 -1.289 0.727 -0.639
C7 -0.353 -0.078 0.012
C8 -0.812 -1.072 1.052
C9 -0.187 -2.465 0.905
O10 1.160 -2.526 1.351
C11 -0.530 -0.499 2.429
F12 -0.860 -1.438 3.404
C13 1.002 0.071 -0.298
C14 1.412 0.999 -1.246
H15 -1.609 2.289 -2.100
H16 -2.340 0.619 -0.405
H17 -1.892 -1.197 0.949
H18 -0.182 -2.750 -0.145
H19 -0.799 -3.184 1.450
H20 1.148 -2.671 2.299
H21 0.528 -0.269 2.542
H22 -1.119 0.397 2.615
H23 1.732 -0.552 0.195
H24 2.453 1.123 -1.502

C=C=CCS

atom x y z
C1 -0.461 -1.822 1.311
C2 0.015 -0.687 0.869
C3 0.484 0.444 0.409
C4 0.594 0.743 -1.054
S5 -0.442 2.152 -1.554
H6 -1.519 -1.947 1.495
H7 0.191 -2.662 1.505
H8 0.784 1.222 1.101
H9 1.607 1.054 -1.308
H10 0.346 -0.131 -1.649
H11 -1.599 1.634 -1.125

CP(C)c1ccc([N+](=O)[O-])cc1

atom x y z
C1 0.309 1.354 -2.698
P2 1.439 1.167 -1.267
C3 2.306 -0.372 -1.784
C4 0.321 0.458 -0.006
C5 -1.073 0.476 -0.111
C6 -1.875 -0.035 0.904
C7 -1.265 -0.568 2.026
N8 -2.106 -1.119 3.094
O9 -3.318 -1.077 2.942
O10 -1.542 -1.588 4.072
C11 0.114 -0.596 2.173
C12 0.896 -0.071 1.157
H13 -0.263 0.448 -2.900
H14 0.917 1.587 -3.572
H15 -0.372 2.189 -2.541
H16 2.953 -0.135 -2.628
H17 2.933 -0.735 -0.972
H18 1.605 -1.155 -2.075
H19 -1.549 0.885 -0.990
H20 -2.950 -0.030 0.831
H21 0.549 -1.013 3.067
H22 1.972 -0.071 1.272